Calculated tautomeric equilibria (gas phase, 298.15 K, ±0.7 kcal/mol)

tautomer A                         tautomer B                         ΔH (A to B) (kcal/mol)  ΔG (A to B) (kcal/mol)  B at equilibrium (%)
Cc1nc(-c2ccccc2)c[nH]1             Cc1ncc(-c2ccccc2)[nH]1             1.1                     1.1                     15
Cc1nc(-c2ccccc2)c[nH]1             C=C1NC=C(c2ccccc2)N1               27.4                    27.8                    <1
COC(O)(Cc1ccc(N)cc1)C(C)=O         C=C(O)C(O)(Cc1ccc(N)cc1)OC         10.4                    11.1                    <1
CC(=O)Nc1cccc(S(=O)(=O)NCC(C)C)c1  C=C(O)Nc1cccc(S(=O)(=O)NCC(C)C)c1  24.1                    24.7                    <1
CC(=O)Nc1cccc(S(=O)(=O)NCC(C)C)c1  CC(O)=Nc1cccc(S(=O)(=O)NCC(C)C)c1  10.5                    11.0                    <1